# Conformers, calculated (gas phase, atoms numbered as in the SMILES, hydrogens last, machine-learned potential, ±0.4 kJ/mol)

## Cc1ccc(/C=C/C=C/C=C/P(C)C)cc1

conformer: shape, ΔE (kJ/mol)
1: C4-C5-C6-C7 -170°; C6-C7-C8-C9 -178°; C8-C9-C10-C11 -179°; C10-C11-P12-C13 134°, 0.0
2: C4-C5-C6-C7 3°; C6-C7-C8-C9 -179°; C8-C9-C10-C11 22°; C10-C11-P12-C13 128°, 12.4
3: C4-C5-C6-C7 171°; C6-C7-C8-C9 179°; C8-C9-C10-C11 23°; C10-C11-P12-C13 -21°, 13.4
4: C4-C5-C6-C7 172°; C6-C7-C8-C9 -24°; C8-C9-C10-C11 179°; C10-C11-P12-C13 130°, 13.5
5: C4-C5-C6-C7 11°; C6-C7-C8-C9 28°; C8-C9-C10-C11 28°; C10-C11-P12-C13 126°, 26.4

## C#Cc1nc(N)nc(NN)n1

1: N4-C5-N6-H13 6°; N7-C8-N9-N10 174°; C8-N9-N10-H16 -46°, 0.0
2: N4-C5-N6-H13 -8°; N7-C8-N9-N10 6°; C8-N9-N10-H16 -67°, 0.1

## C[C@@H]1COC(=O)[C@H]1Br

1: differs in other angles, 0.0
2: differs in other angles, 2.4

## O/N=C/Nc1ncc(C(F)(F)S)cn1

1: H15-O1-N2-C3 -179°; N2-C3-N4-C5 -178°; C3-N4-C5-N6 -1°; C7-C8-C9-F10 -30°; C8-C9-S12-H19 178°, 0.0
2: H15-O1-N2-C3 180°; N2-C3-N4-C5 179°; C3-N4-C5-N6 -179°; C7-C8-C9-F10 -56°; C8-C9-S12-H19 48°, 4.1
3: H15-O1-N2-C3 179°; N2-C3-N4-C5 178°; C3-N4-C5-N6 1°; C7-C8-C9-F10 173°; C8-C9-S12-H19 -48°, 4.3